Electron affinities of radicals, computed (isolated molecules, 298.15 K, from a machine-learned potential, ±2 kJ/mol):

radical,anion,electron affinity (kJ/mol)
[CH2]S(=O)(=O)c1nc(C=C)cs1,C=Cc1csc(S([CH2-])(=O)=O)n1,263